Computed proton affinities (isolated molecules, 298.15 K, machine-learned potential, ±0.5 kcal/mol)

COC(=O)CNC(=O)CC(C)(C)C:

{"ion_formed": "COC(=O)CNC(=[OH+])CC(C)(C)C", "atom": "O", "proton_affinity_kcal_per_mol": 219.2}

N#CCS(=O)(=O)NC[N+](=O)[O-]:

{"ion_formed": "[NH+]#CCS(=O)(=O)NC[N+](=O)[O-]", "atom": "N", "proton_affinity_kcal_per_mol": 181.9}
{"ion_formed": "N#CCS(=O)(=[OH+])NC[N+](=O)[O-]", "atom": "O", "proton_affinity_kcal_per_mol": 175.3}

CC(=O)Nc1nc(C(N)=O)cs1:

{"ion_formed": "CC(=O)Nc1[nH+]c(C(N)=O)cs1", "atom": "N", "proton_affinity_kcal_per_mol": 219.0}
{"ion_formed": "CC(=O)Nc1nc(C(N)=[OH+])cs1", "atom": "O", "proton_affinity_kcal_per_mol": 217.5}
{"ion_formed": "CC(=[OH+])Nc1nc(C(N)=O)cs1", "atom": "O", "proton_affinity_kcal_per_mol": 209.1}